Electron affinities of radicals, calculated (gas phase, 298.15 K, ±0.5 kcal/mol)

radical: anion; electron affinity (kcal/mol)
- CN(C)C[N]C(=O)C(N)F: CN(C)C[N-]C(=O)C(N)F; 72.3
- CN(C)CNC(=O)[C](N)F: CN(C)CNC(=O)[C-](N)F; 24.9